Calculated conformers (gas phase, atoms numbered as in the SMILES, hydrogens last, ±0.1 kcal/mol):

CSNC(=S)NC1CC1:

| conformer | shape | ΔE (kcal/mol) |
| --- | --- | --- |
| 1 | C1-S2-N3-C4 80°; S2-N3-C4-S5 -172°; N3-C4-N6-C7 174°; C4-N6-C7-C8 83° | 0.00 |
| 2 | C1-S2-N3-C4 83°; S2-N3-C4-S5 -172°; N3-C4-N6-C7 -178°; C4-N6-C7-C8 -151° | 0.21 |
| 3 | C1-S2-N3-C4 76°; S2-N3-C4-S5 -1°; N3-C4-N6-C7 -14°; C4-N6-C7-C8 81° | 3.05 |
| 4 | C1-S2-N3-C4 81°; S2-N3-C4-S5 -7°; N3-C4-N6-C7 9°; C4-N6-C7-C8 -146° | 3.19 |

COC(=O)[C@@H]1CC[C@@H]([P@@](C)CCC(=O)c2cnno2)CS1:

| conformer | shape | ΔE (kcal/mol) |
| --- | --- | --- |
| 1 | C1-O2-C3-O4 2°; O2-C3-C5-C6 -164°; C7-C8-P9-C10 -164°; C8-P9-C11-C12 -53°; P9-C11-C12-C13 -88°; C3 on C5 equatorial; P9 on C8 equatorial | 0.00 |
| 2 | C1-O2-C3-O4 0°; O2-C3-C5-C6 81°; C7-C8-P9-C10 -166°; C8-P9-C11-C12 -46°; P9-C11-C12-C13 -177°; C3 on C5 equatorial; P9 on C8 equatorial | 0.13 |
| 3 | C1-O2-C3-O4 2°; O2-C3-C5-C6 -168°; C7-C8-P9-C10 -59°; C8-P9-C11-C12 171°; P9-C11-C12-C13 86°; C3 on C5 equatorial; P9 on C8 equatorial | 0.85 |
| 4 | C1-O2-C3-O4 0°; O2-C3-C5-C6 77°; C7-C8-P9-C10 78°; C8-P9-C11-C12 176°; P9-C11-C12-C13 88°; C3 on C5 equatorial; P9 on C8 equatorial | 1.09 |
| 5 | C1-O2-C3-O4 2°; O2-C3-C5-C6 -162°; C7-C8-P9-C10 79°; C8-P9-C11-C12 175°; P9-C11-C12-C13 -177°; C3 on C5 equatorial; P9 on C8 equatorial | 1.83 |